**Geometry (calculated, gas phase, Å, at the energy minimum)**

22
C6H9F3O4
H 3.271 1.789 -0.830
H -0.249 1.814 -0.414
H 1.736 2.296 -1.570
C -0.387 -0.825 0.377
C -0.887 -1.994 1.202
H 0.620 -1.062 0.037
H 0.213 0.202 2.140
F 0.232 -0.820 -2.383
F -0.852 -2.529 -1.678
H -2.406 -2.965 1.646
F -1.883 -0.967 -2.754
O 1.625 1.192 0.177
O -2.198 -2.225 1.061
H 0.316 2.471 1.132
C -0.938 -1.208 -1.866
C 2.270 2.155 -0.626
C 0.309 1.578 0.498
H 2.336 3.117 -0.110
O -1.240 -0.547 -0.739
H -1.366 0.704 1.513
O -0.172 -2.605 1.951
C -0.348 0.430 1.234

Structure: COCC[C@H](OC(F)(F)F)C(=O)O